# Computed reaction thermochemistry (gas phase, 298.15 K, ±0.6 kcal/mol)

| reaction | reaction enthalpy (kcal/mol) |
| --- | --- |
| O=NOC=CCO + water, O = OC=CCO + O=NO | 0.1 |
| O=NOC=CCO + chlorine, ClCl = O=NOC=CC(O)Cl + hydrogen chloride, Cl | -32.8 |
| O=NOC=CCO + hydrogen bromide, Br = O=NOCC(Br)CO | -17.1 |
| O=NOC=CCO + hydrogen, [H][H] = O=NOCCCO | -29.1 |
| O=NOC=CCO + water, O = O=NOCC(O)CO | -11.7 |
| O=NOC=CCO + bromine, BrBr = O=NOC(Br)C(Br)CO | -27.4 |
| O=NOC=CCO = O=CC=CON=O + hydrogen, [H][H] | 13.4 |
| O=NOC=CCO + hydrogen bromide, Br = O=NOC(Br)CCO | -17.5 |
| O=NOC=CC[N+](=O)[O-] + water, O = O=[N+]([O-])CC=CO + O=NO | -0.8 |
| O=NOC=CC[N+](=O)[O-] + hydrogen chloride, Cl = O=NOC(Cl)CC[N+](=O)[O-] | -15.7 |
| O=NOC=CC[N+](=O)[O-] + hydrogen, [H][H] = O=NOCCC[N+](=O)[O-] | -29.5 |
| O=NOC=CC[N+](=O)[O-] + hydrogen bromide, Br = O=NOCC(Br)C[N+](=O)[O-] | -14.6 |
| O=NOC=CC[N+](=O)[O-] + bromine, BrBr = O=NOC(Br)C(Br)C[N+](=O)[O-] | -23.8 |
| O=NOC=CC[N+](=O)[O-] + hydrogen bromide, Br = O=NOC(Br)CC[N+](=O)[O-] | -16.0 |
| O=NOC=CC[N+](=O)[O-] + water, O = O=NOC(O)CC[N+](=O)[O-] | -16.1 |
| O=NOC=CC[N+](=O)[O-] + methane, C = CC=CON=O + nitromethane, C[N+](=O)[O-] | 2.2 |
| O=P(O)(O)C=CCF + hydrogen chloride, Cl = O=P(O)(O)C(Cl)CCF | -12.9 |
| O=P(O)(O)C=CCF + water, O = O=P(O)(O)CC(O)CF | -15.1 |
| O=P(O)(O)C=CCF + hydrogen, [H][H] = O=P(O)(O)CCCF | -31.3 |
| O=P(O)(O)C=CCF + chlorine, ClCl = O=P(O)(O)C=CC(F)Cl + hydrogen chloride, Cl | -29.1 |
| O=P(O)(O)C=CCF + methane, C = C=CP(=O)(O)O + CCF | 4.0 |
| O=P(O)(O)C=CCF + hydrogen chloride, Cl = O=P(O)(O)CC(Cl)CF | -15.2 |
| O=P(O)(O)C=CCF + 1,3-butadiene, C=CC=C = O=P(O)(O)C1CC=CCC1CF | -40.7 |
| O=P(O)(O)C=CCF + methane, C = CC=CP(=O)(O)O + fluoromethane, CF | 3.8 |